A relaxed molecule: calculated positions (nm); atoms in the order of the SMILES, hydrogens last

28
C13H10F3NO
F 0.2569 0.5163 0.1700
C 0.2386 0.4092 0.2479
F 0.1658 0.4482 0.3530
F 0.3594 0.3745 0.2949
C 0.1740 0.2963 0.1732
C 0.0825 0.2137 0.2370
C 0.0259 0.1075 0.1676
C 0.0602 0.0833 0.0347
C -0.0005 -0.0286 -0.0385
C -0.1071 -0.1138 0.0020
C -0.1233 -0.1982 -0.1029
C -0.2151 -0.3091 -0.1284
C -0.2680 -0.3311 -0.2682
C -0.1687 -0.4268 -0.2107
O -0.0345 -0.1681 -0.1994
N 0.0433 -0.0604 -0.1581
C 0.1528 0.1670 -0.0283
C 0.2095 0.2729 0.0405
H 0.0552 0.2322 0.3397
H -0.0452 0.0433 0.2176
H -0.1638 -0.1122 0.0933
H -0.2824 -0.3294 -0.0465
H -0.2330 -0.2629 -0.3441
H -0.3707 -0.3627 -0.2772
H -0.2031 -0.5244 -0.1802
H -0.0677 -0.4226 -0.2485
H 0.1790 0.1484 -0.1314
H 0.2803 0.3379 -0.0086

Bonds of each atom but hydrogen, with their lengths:
F1: C2 0.1337
C2: F1 0.1337, F3 0.1337, F4 0.1342, C5 0.1500
F3: C2 0.1337
F4: C2 0.1342
C5: C2 0.1500, C6 0.1388, C18 0.1393
C6: C5 0.1388, C7 0.1389, H19 0.1079
C7: C6 0.1389, C8 0.1394, H20 0.1081
C8: C7 0.1394, C9 0.1468, C17 0.1398
C9: C8 0.1468, C10 0.1423, N16 0.1313
C10: C9 0.1423, C11 0.1356, H21 0.1075
C11: C10 0.1356, C12 0.1462, O15 0.1345
C12: C11 0.1462, C13 0.1511, C14 0.1509, H22 0.1079
C13: C12 0.1511, C14 0.1494, H23 0.1079, H24 0.1078
C14: C12 0.1509, C13 0.1494, H25 0.1079, H26 0.1079
O15: C11 0.1345, N16 0.1391
N16: C9 0.1313, O15 0.1391
C17: C8 0.1398, C18 0.1384, H27 0.1080
C18: C5 0.1393, C17 0.1384, H28 0.1079

Aromatic bonds: C5:C6, C5:C18, C6:C7, C7:C8, C8:C17, C9:C10, C9:N16, C10:C11, C11:O15, O15:N16, C17:C18

SMILES: FC(F)(F)c1ccc(-c2cc(C3CC3)on2)cc1